# Isomers (calculated, isolated molecules, 298.15 K)

## C13H8F4N2O2 (±4 kJ/mol)

| isomer | enthalpy above the lowest of these (kJ/mol) |
| --- | --- |
| O=C(Nc1cccc(F)c1)c1cc(OC(F)(F)F)ccn1 | 0.0 |
| C=Cc1ccc(/N=N/c2ccc(OC(F)(F)F)o2)c(F)c1 | 311.9 |

## C7H7ClN2O (±0.9 kJ/mol)

| isomer | enthalpy above the lowest of these (kJ/mol) |
| --- | --- |
| O/N=C(\CCl)c1ccncc1 | 0.0 |
| O/N=C(/CCl)c1ccncc1 | 6.2 |

## C11H16ClF2N4OP (±1.3 kJ/mol)

| isomer | enthalpy above the lowest of these (kJ/mol) |
| --- | --- |
| C[P@](CC(F)F)[C@@H]1CCC[C@H](/C(Cl)=N/c2nnon2)C1 | 0.0 |
| C[P@](CC(F)F)[C@@H]1CCC[C@@H](/C(Cl)=N/c2nnon2)C1 | 0.3 |
| C[P@](CC(F)F)[C@H]1CCC[C@H](/C(Cl)=N/c2nnon2)C1 | 9.4 |
| C[P@](CC(F)F)[C@H]1CCC[C@@H](/C(Cl)=N\c2nnon2)C1 | 10.6 |

## C13H24N2OS (±1.1 kJ/mol)

| isomer | enthalpy above the lowest of these (kJ/mol) |
| --- | --- |
| CN([C@H]1CCO[C@@H]1S)[C@@H]1CC[C@@H]2CCCN[C@@H]21 | 0.0 |
| CN([C@H]1CCO[C@@H]1S)[C@@H]1CC[C@@H]2CCCN[C@H]21 | 5.0 |
| CN([C@H]1CCO[C@H]1S)[C@@H]1CC[C@H]2CCCN[C@@H]21 | 12.5 |
| CN([C@H]1CCO[C@@H]1S)[C@@H]1CC[C@H]2CCCN[C@H]21 | 13.3 |

## C9H11NO3 (±1 kJ/mol)

| isomer | enthalpy above the lowest of these (kJ/mol) |
| --- | --- |
| C=C(CC#N)CO/C=C\OC(C)=O | 0.0 |
| C=C(CC#N)CO/C=C/OC(C)=O | 2.2 |

## C15H21N3O3 (±1.3 kJ/mol)

| isomer | enthalpy above the lowest of these (kJ/mol) |
| --- | --- |
| C=Cc1cc(N[C@H]2C[C@@H](N(C)C)[C@H](C=O)C[C@H]2C=O)no1 | 0.0 |
| C=Cc1cc(N[C@H]2C[C@@H](N(C)C)[C@@H](C=O)C[C@H]2C=O)no1 | 2.4 |
| C=Cc1cc(N[C@H]2C[C@H](N(C)C)[C@H](C=O)C[C@@H]2C=O)no1 | 3.7 |
| C=Cc1cc(N[C@H]2C[C@H](N(C)C)[C@@H](C=O)C[C@@H]2C=O)no1 | 9.5 |

## C7H11NOS (±0.8 kJ/mol)

| isomer | enthalpy above the lowest of these (kJ/mol) |
| --- | --- |
| C[S@](=O)/N=C/C=C/C1CC1 | 0.0 |
| C[S@](=O)/N=C/C=C\C1CC1 | 6.5 |
| C[S@](=O)/N=C\C=C\C1CC1 | 23.7 |
| C[S@](=O)/N=C\C=C/C1CC1 | 29.6 |

## C10H18BF3O3 (±1.1 kJ/mol)

| isomer | enthalpy above the lowest of these (kJ/mol) |
| --- | --- |
| CC[C@]1(OC)C[C@H](B(O)O)CC[C@H]1C(F)(F)F | 0.0 |
| CC[C@]1(OC)C[C@@H](B(O)O)CC[C@H]1C(F)(F)F | 2.2 |
| CC[C@]1(OC)C[C@H](B(O)O)CC[C@@H]1C(F)(F)F | 5.4 |
| CC[C@]1(OC)C[C@@H](B(O)O)CC[C@@H]1C(F)(F)F | 7.3 |